**Calculated proton affinities (gas phase, 298.15 K, ±0.5 kcal/mol)**

N#Cc1nc(CN)c[nH]1

ion formed: atom, proton affinity (kcal/mol)
N#Cc1nc(C[NH3+])c[nH]1: N, 220.3
N#Cc1[nH]cc(CN)[nH+]1: N, 219.6
[NH+]#Cc1nc(CN)c[nH]1: N, 192.3

N#Cc1nc(CO)c[nH]1

N#Cc1[nH]cc(CO)[nH+]1: N, 215.5
[NH+]#Cc1nc(CO)c[nH]1: N, 190.5

N#Cc1nc(Cc2ccccc2)c[nH]1

N#Cc1[nH]cc(Cc2ccccc2)[nH+]1: N, 219.1
[NH+]#Cc1nc(Cc2ccccc2)c[nH]1: N, 192.9